# Computed bonds broken and formed (gas phase, 298.15 K, bond dissociation enthalpies in kJ/mol, machine-learned potential, ±2 kJ/mol)

CC(=O)Oc1ccnc(C)n1 + ClCl → Cl + Cc1nccc(OC(=O)CCl)n1
Broken: H-C in CC(=O)Oc1ccnc(C)n1 412, Cl-Cl in ClCl 242
Formed: H-Cl in Cl 431, C-Cl in Cc1nccc(OC(=O)CCl)n1 317
ΔH = 654 - 748 = -94 kJ/mol

CC(=O)Oc1ccncn1 + S → CS + O=COc1ccncn1
Broken: C-C in CC(=O)Oc1ccncn1 388, S-H in S 380
Formed: C-S in CS 311, C-H in O=COc1ccncn1 408
ΔH = 768 - 719 = 49 kJ/mol

CC(=O)Oc1nccc(F)n1 + C → CC(C)=O + Oc1nccc(F)n1
Broken: C-O in CC(=O)Oc1nccc(F)n1 362, C-H in C 438
Formed: C-C in CC(C)=O 352, O-H in Oc1nccc(F)n1 436
ΔH = 800 - 788 = 12 kJ/mol